Bond dissociation enthalpies (calculated, gas phase, 298.15 K, some bonds left out, machine-learned potential, ±2 kJ/mol)

CN(C)C1CN(C=O)CCO1

| bond | radicals formed | bond dissociation enthalpy (kJ/mol) |
| --- | --- | --- |
| C-H | CN(C)C1CN(C=O)C[CH]O1 + hydrogen atom, [H] | 407 |
| C-H | CN(C)C1CN(C=O)[CH]CO1 + hydrogen atom, [H] | 396 |
| C-H | CN(C)C1CN([C]=O)CCO1 + hydrogen atom, [H] | 395 |
| C-H | [CH2]N(C)C1CN(C=O)CCO1 + hydrogen atom, [H] | 395 |
| C-H | CN(C)[C]1CN(C=O)CCO1 + hydrogen atom, [H] | 393 |
| C-N | CN(C)C1C[N]CCO1 + formyl radical, [CH]=O | 392 |
| C-H | CN(C)C1[CH]N(C=O)CCO1 + hydrogen atom, [H] | 389 |
| C-N | C[N]C + O=CN1C[CH]OCC1 | 343 |
| C-N | methyl radical, [CH3] + C[N]C1CN(C=O)CCO1 | 333 |

CC(=O)OCNC(=O)c1cccc(C=O)c1

| bond | radicals formed | bond dissociation enthalpy (kJ/mol) |
| --- | --- | --- |
| C-H | CC(=O)OCNC(=O)c1cc[c]c(C=O)c1 + hydrogen atom, [H] | 475 |
| C-H | CC(=O)OCNC(=O)c1c[c]cc(C=O)c1 + hydrogen atom, [H] | 474 |
| C-H | CC(=O)OCNC(=O)c1[c]c(C=O)ccc1 + hydrogen atom, [H] | 468 |
| C-H | CC(=O)OCNC(=O)c1[c]ccc(C=O)c1 + hydrogen atom, [H] | 466 |
| N-H | CC(=O)OC[N]C(=O)c1cccc(C=O)c1 + hydrogen atom, [H] | 456 |
| C-C | CC(=O)OCN[C]=O + O=Cc1c[c]ccc1 | 426 |
| C-O | acetyl radical, C[C]=O + [O]CNC(=O)c1cccc(C=O)c1 | 422 |
| C-N | CC(=O)OC[NH] + O=[C]c1cccc(C=O)c1 | 414 |
| C-C | CC(=O)OCNC(=O)c1c[c]ccc1 + formyl radical, [CH]=O | 414 |
| C-H | [CH2]C(=O)OCNC(=O)c1cccc(C=O)c1 + hydrogen atom, [H] | 412 |
| C-N | [CH2]OC(C)=O + [NH]C(=O)c1cccc(C=O)c1 | 411 |
| C-H | CC(=O)O[CH]NC(=O)c1cccc(C=O)c1 + hydrogen atom, [H] | 409 |
| C-C | methyl radical, [CH3] + O=[C]OCNC(=O)c1cccc(C=O)c1 | 398 |
| C-H | CC(=O)OCNC(=O)c1cccc([C]=O)c1 + hydrogen atom, [H] | 382 |
| C-O | CC([O])=O + [CH2]NC(=O)c1cccc(C=O)c1 | 357 |

COC(=O)Oc1c[nH]nn1

| bond | radicals formed | bond dissociation enthalpy (kJ/mol) |
| --- | --- | --- |
| C-H | COC(=O)Oc1[c][nH]nn1 + hydrogen atom, [H] | 513 |
| C-O | COC([O])=O + [c]1c[nH]nn1 | 444 |
| N-H | COC(=O)OC1=C[N]N=N1 + hydrogen atom, [H] | 431 |
| C-H | [CH2]OC(=O)Oc1c[nH]nn1 + hydrogen atom, [H] | 420 |
| C-O | methyl radical, [CH3] + [O]C(=O)Oc1c[nH]nn1 | 377 |
| C-O | CO[C]=O + [O]c1c[nH]nn1 | 323 |

C[N+](C)([O-])CCC#N

| bond | radicals formed | bond dissociation enthalpy (kJ/mol) |
| --- | --- | --- |
| C-C | [CH2]C[N+](C)(C)[O-] + [C]#N | 505 |
| C-H | [CH2][N+](C)([O-])CCC#N + hydrogen atom, [H] | 428 |
| C-H | C[N+](C)([O-])[CH]CC#N + hydrogen atom, [H] | 424 |
| C-H | C[N+](C)([O-])C[CH]C#N + hydrogen atom, [H] | 390 |
| C-C | [CH2][N+](C)(C)[O-] + [CH2]C#N | 352 |

COC(=O)c1cc([N+](=O)[O-])on1

| bond | radicals formed | bond dissociation enthalpy (kJ/mol) |
| --- | --- | --- |
| C-H | COC(=O)c1[c]c([N+](=O)[O-])on1 + hydrogen atom, [H] | 522 |
| C-C | CO[C]=O + O=[N+]([O-])c1c[c]no1 | 452 |
| C-O | methoxy radical, C[O] + O=[C]c1cc([N+](=O)[O-])on1 | 428 |
| C-H | [CH2]OC(=O)c1cc([N+](=O)[O-])on1 + hydrogen atom, [H] | 419 |
| C-O | methyl radical, [CH3] + [O]C(=O)c1cc([N+](=O)[O-])on1 | 384 |
| C-N | COC(=O)c1c[c]on1 + O=[N+][O-] | 290 |

OCc1ccc(OO)cc1

| bond | radicals formed | bond dissociation enthalpy (kJ/mol) |
| --- | --- | --- |
| C-H | OCc1c[c]c(OO)cc1 + hydrogen atom, [H] | 479 |
| C-H | OCc1[c]cc(OO)cc1 + hydrogen atom, [H] | 475 |
| O-H | [O]Cc1ccc(OO)cc1 + hydrogen atom, [H] | 441 |
| C-C | [CH2]O + OOc1cc[c]cc1 | 419 |
| O-H | [O]Oc1ccc(CO)cc1 + hydrogen atom, [H] | 360 |
| C-H | O[CH]c1ccc(OO)cc1 + hydrogen atom, [H] | 350 |
| C-O | OCc1cc[c]cc1 + [O]O | 349 |
| C-O | hydroxyl radical, [OH] + [CH2]c1ccc(OO)cc1 | 340 |
| O-O | [O]c1ccc(CO)cc1 + hydroxyl radical, [OH] | 93 |

COC(=O)c1ccnc(-c2ccccc2)n1

| bond | radicals formed | bond dissociation enthalpy (kJ/mol) |
| --- | --- | --- |
| C-C | COC(=O)c1ccn[c]n1 + phenyl radical, [c]1ccccc1 | 495 |
| C-H | COC(=O)c1[c]cnc(-c2ccccc2)n1 + hydrogen atom, [H] | 488 |
| C-H | COC(=O)c1ccnc(-c2[c]cccc2)n1 + hydrogen atom, [H] | 477 |
| C-H | COC(=O)c1ccnc(-c2cc[c]cc2)n1 + hydrogen atom, [H] | 472 |
| C-H | COC(=O)c1ccnc(-c2c[c]ccc2)n1 + hydrogen atom, [H] | 472 |
| C-H | COC(=O)c1c[c]nc(-c2ccccc2)n1 + hydrogen atom, [H] | 446 |
| C-O | methoxy radical, C[O] + O=[C]c1ccnc(-c2ccccc2)n1 | 425 |
| C-H | [CH2]OC(=O)c1ccnc(-c2ccccc2)n1 + hydrogen atom, [H] | 416 |
| C-C | CO[C]=O + [c]1ccnc(-c2ccccc2)n1 | 411 |
| C-O | methyl radical, [CH3] + [O]C(=O)c1ccnc(-c2ccccc2)n1 | 371 |